## Heats of reaction, computed (isolated molecules, 298.15 K, ±4 kJ/mol)

| reaction | type | heat of reaction (kJ/mol) |
| --- | --- | --- |
| COc1nc2ccc(NC(C)=O)cc2[nH]1 + ClCl (chlorine) ⇌ CC(=O)Nc1ccc2nc(OCCl)[nH]c2c1 + Cl (hydrogen chloride) | chlorination of a saturated carbon | -119.1 |
| COc1nc2ccc(O)cc2[nH]1 + ClCl (chlorine) ⇌ COc1nc2c(Cl)cc(O)cc2[nH]1 + Cl (hydrogen chloride) | chlorination of the aromatic ring | -118.8 |
| COc1nc2ccc(OC(C)=O)cc2[nH]1 + O (water) ⇌ CC(=O)O (acetic acid) + COc1nc2ccc(O)cc2[nH]1 | hydrolysis of the C(=O)-O bond | -6.0 |
| COc1nc2ccc([N+](=O)[O-])cc2[nH]1 + ClCl (chlorine) ⇌ O=[N+]([O-])c1ccc2nc(OCCl)[nH]c2c1 + Cl (hydrogen chloride) | chlorination of a saturated carbon | -115.8 |
| COc1nc2ccccc2[nH]1 + ClCl (chlorine) ⇌ ClCOc1nc2ccccc2[nH]1 + Cl (hydrogen chloride) | chlorination of a saturated carbon | -118.6 |
| CS(=O)(=O)c1ccc2nc(Br)[nH]c2c1 + ClCl (chlorine) ⇌ CS(=O)(=O)c1cc2[nH]c(Br)nc2cc1Cl + Cl (hydrogen chloride) | chlorination of the aromatic ring | -103.8 |